Computed vibrations of Cc1ccc(/C=C/[C@H]2C[C@H]2c2ccco2)cc1, C16H16O (isolated molecules, harmonic)

Harmonic vibrations (cm^-1): 14, 26, 30, 40, 56, 96, 112, 162, 199, 227, 276, 301, 335, 366, 410, 432, 438, 522, 542, 553, 611, 618, 652, 716, 729, 750, 768, 810, 821, 832, 845, 848, 863, 876, 879, 899, 910, 956, 960, 982, 988, 1004, 1008, 1034, 1038, 1064, 1067, 1086, 1113, 1126, 1132, 1170, 1178, 1203, 1206, 1230, 1243, 1247, 1261, 1289, 1322, 1332, 1348, 1387, 1414, 1417, 1433, 1447, 1495, 1496, 1501, 1552, 1555, 1616, 1647, 1663, 1705, 3037, 3103, 3126, 3138, 3147, 3154, 3162, 3166, 3168, 3174, 3183, 3191, 3240, 3257, 3268, 3291
Zero-point energy: 172.0 kcal/mol
Entropy at 298.15 K (vibrations below 60 cm^-1 counted as 60): 529.4 J/(mol K)
Rotational constants (GHz): 0.904, 0.211, 0.183